A distorted molecule, calculated positions (Å), relaxed positions (Å), forces (eV/Å, ±0.009) and work on the way back, half of force times distance (eV). Atoms in the order of the SMILES, hydrogens last

## CCC[C@](N)(O)c1ccc(C)cc1

atom x y z x0 y0 z0 Fx Fy Fz work
C1 0.920 -2.600 2.680 0.920 -2.600 2.680 0.050 -0.052 -0.035 0.000
C2 0.278 -2.006 1.433 0.278 -2.006 1.433 0.024 -0.034 0.215 0.000
C3 -0.785 -0.981 1.793 -0.785 -0.981 1.793 -0.645 -0.736 -0.921 0.000
C4 -1.600 -0.507 0.523 -1.528 -0.374 0.603 4.647 7.944 5.111 0.900
N5 -2.509 0.555 1.121 -2.509 0.555 1.121 0.165 -1.280 -0.577 0.000
O6 -2.126 -1.486 -0.070 -2.126 -1.486 -0.070 -2.716 -4.406 -3.032 0.000
C7 -0.590 0.375 -0.330 -0.590 0.375 -0.330 -0.765 -1.367 -0.379 0.000
C8 -0.214 1.689 -0.053 -0.214 1.689 -0.053 -0.226 -0.093 0.275 0.000
C9 0.665 2.365 -0.890 0.665 2.365 -0.890 0.014 -0.086 0.001 0.000
C10 1.198 1.751 -2.023 1.198 1.751 -2.023 -0.008 -0.045 -0.017 0.000
C11 2.118 2.498 -2.946 2.118 2.498 -2.946 0.013 0.009 -0.013 0.000
C12 0.833 0.433 -2.286 0.833 0.433 -2.286 0.065 -0.033 -0.064 0.000
C13 -0.047 -0.249 -1.452 -0.047 -0.249 -1.452 0.128 0.294 -0.069 0.000
H14 1.392 -1.824 3.284 1.392 -1.824 3.284 -0.003 0.003 -0.009 0.000
H15 1.682 -3.333 2.422 1.682 -3.333 2.422 0.018 -0.002 0.018 0.000
H16 0.175 -3.096 3.302 0.175 -3.096 3.302 -0.014 -0.007 0.010 0.000
H17 -0.175 -2.797 0.834 -0.175 -2.797 0.834 0.013 -0.048 -0.005 0.000
H18 1.043 -1.536 0.814 1.043 -1.536 0.814 0.007 0.013 -0.013 0.000
H19 -0.342 -0.158 2.355 -0.342 -0.158 2.355 -0.223 0.176 -0.393 0.000
H20 -1.538 -1.447 2.436 -1.538 -1.447 2.436 0.066 -0.090 0.163 0.000
H21 -3.000 1.019 0.367 -3.000 1.019 0.367 -0.200 0.080 -0.043 0.000
H22 -3.188 0.048 1.675 -3.188 0.048 1.675 -0.261 0.140 0.081 0.000
H23 -2.583 -1.146 -0.843 -2.583 -1.146 -0.843 -0.161 -0.344 -0.238 0.000
H24 -0.620 2.181 0.820 -0.620 2.181 0.820 -0.002 -0.005 -0.012 0.000
H25 0.941 3.386 -0.659 0.941 3.386 -0.659 -0.009 -0.009 0.008 0.000
H26 1.552 3.020 -3.719 1.552 3.020 -3.719 0.006 0.003 0.001 0.000
H27 2.809 1.820 -3.445 2.809 1.820 -3.445 -0.004 0.007 0.004 0.000
H28 2.700 3.242 -2.404 2.700 3.242 -2.404 -0.005 -0.010 -0.005 0.000
H29 1.244 -0.072 -3.151 1.244 -0.072 -3.151 0.023 0.013 -0.020 0.000
H30 -0.306 -1.276 -1.666 -0.306 -1.276 -1.666 0.001 -0.033 -0.040 0.000

Sum of the work: 0.900 eV. Energy above the relaxed shape: 0.800 eV